Calculated bonds broken and formed (gas phase, 298.15 K, bond dissociation enthalpies in kcal/mol, ±0.5 kcal/mol):

CC(=O)CNC(=O)CCl + F (hydrogen fluoride) -> O=C(F)CCl + CC(=O)CN: ΔH 17.7 kcal/mol
  broken: C-N in CC(=O)CNC(=O)CCl 99.5, F-H in F (hydrogen fluoride) 136.3
  formed: C-F in O=C(F)CCl 117.8, N-H in CC(=O)CN 100.3